Enthalpies of homolysis (calculated, gas phase, 298.15 K, from a machine-learned potential, ±2 kJ/mol):

CC(=O)COC(=O)C(C)O:

bond	radicals formed	enthalpy of homolysis (kJ/mol)
C-C	CC(=O)COC(=O)[CH]O + [CH3]	321
C-H	C[C](O)C(=O)OCC(C)=O + [H]	344
C-C	C[C]=O + [CH2]OC(=O)C(C)O	344
C-O	[CH2]C(C)=O + CC(O)C([O])=O	354
C-C	[CH3] + CC(O)C(=O)OC[C]=O	360
C-O	C[CH]C(=O)OCC(C)=O + [OH]	375
C-C	CC(=O)CO[C]=O + C[CH]O	385
C-H	CC(=O)[CH]OC(=O)C(C)O + [H]	385
C-H	[CH2]C(=O)COC(=O)C(C)O + [H]	405
C-O	CC(=O)C[O] + CC(O)[C]=O	420
C-H	[CH2]C(O)C(=O)OCC(C)=O + [H]	432
O-H	CC(=O)COC(=O)C(C)[O] + [H]	458

CC(=O)COC(=O)C(O)C#N:

bond	radicals formed	enthalpy of homolysis (kJ/mol)
C-H	CC(=O)COC(=O)[C](O)C#N + [H]	331
C-C	CC(=O)CO[C]=O + N#C[CH]O	332
C-O	CC(=O)COC(=O)[CH]C#N + [OH]	346
C-C	C[C]=O + [CH2]OC(=O)C(O)C#N	347
C-C	[CH3] + N#CC(O)C(=O)OC[C]=O	363
C-O	[CH2]C(C)=O + N#CC(O)C([O])=O	367
C-H	CC(=O)[CH]OC(=O)C(O)C#N + [H]	393
C-H	[CH2]C(=O)COC(=O)C(O)C#N + [H]	405
C-C	CC(=O)COC(=O)[CH]O + [C]#N	413
C-O	CC(=O)C[O] + N#CC(O)[C]=O	428
O-H	CC(=O)COC(=O)C([O])C#N + [H]	468

CC(=O)COC(=O)C(O)C(=O)O:

bond	radicals formed	enthalpy of homolysis (kJ/mol)
C-C	CC(=O)COC(=O)[CH]O + O=[C]O	310
C-C	CC(=O)CO[C]=O + O=C(O)[CH]O	318
C-H	CC(=O)COC(=O)[C](O)C(=O)O + [H]	342
C-C	C[C]=O + [CH2]OC(=O)C(O)C(=O)O	346
C-O	[CH2]C(C)=O + [O]C(=O)C(O)C(=O)O	355
C-C	[CH3] + O=[C]COC(=O)C(O)C(=O)O	361
C-O	CC(=O)COC(=O)[CH]C(=O)O + [OH]	363
C-H	CC(=O)[CH]OC(=O)C(O)C(=O)O + [H]	391
C-H	[CH2]C(=O)COC(=O)C(O)C(=O)O + [H]	405
C-O	CC(=O)C[O] + O=[C]C(O)C(=O)O	418
C-O	CC(=O)COC(=O)C(O)[C]=O + [OH]	459
O-H	CC(=O)COC(=O)C(O)C([O])=O + [H]	467
O-H	CC(=O)COC(=O)C([O])C(=O)O + [H]	470

CC(=O)COC(=O)C(O)C(C)=O:

bond	radicals formed	enthalpy of homolysis (kJ/mol)
C-C	CC(=O)COC(=O)[CH]O + C[C]=O	288
C-C	CC(=O)CO[C]=O + CC(=O)[CH]O	313
C-H	CC(=O)COC(=O)[C](O)C(C)=O + [H]	331
C-C	C[C]=O + [CH2]OC(=O)C(O)C(C)=O	350
C-O	[CH2]C(C)=O + CC(=O)C(O)C([O])=O	354
C-C	[CH3] + CC(=O)C(O)C(=O)OC[C]=O	362
C-C	CC(=O)COC(=O)C(O)[C]=O + [CH3]	372
C-O	CC(=O)[CH]C(=O)OCC(C)=O + [OH]	372
C-H	CC(=O)[CH]OC(=O)C(O)C(C)=O + [H]	385
C-H	[CH2]C(=O)C(O)C(=O)OCC(C)=O + [H]	405
C-H	[CH2]C(=O)COC(=O)C(O)C(C)=O + [H]	405
C-O	CC(=O)C[O] + CC(=O)C(O)[C]=O	418
O-H	CC(=O)COC(=O)C([O])C(C)=O + [H]	455